Electron affinities of radicals (calculated, gas phase, 298.15 K, from a machine-learned potential, ±0.03 eV)

radical                         anion                            electron affinity (eV)
[O]c1cc2cccc(-c3ccccc3)c2[nH]1  [O-]c1cc2cccc(-c3ccccc3)c2[nH]1  2.172
OC1=Cc2cccc(-c3ccccc3)c2[N]1    Oc1cc2cccc(-c3ccccc3)c2[n-]1     2.555